Calculated bonds broken and formed (gas phase, 298.15 K, bond dissociation enthalpies in kJ/mol, machine-learned potential, ±2 kJ/mol)

CC(OO)c1cccs1 + Cl -> CC(OO)c1cc(Cl)cs1 + [H][H]: ΔH 70 kJ/mol
  broken: C-H in CC(OO)c1cccs1 483, Cl-H in Cl 431
  formed: C-Cl in CC(OO)c1cc(Cl)cs1 409, H-H in [H][H] 435